# Bond dissociation enthalpy by substituent, computed (isolated molecules, 298.15 K, ±0.6 kcal/mol)

substituent,molecule,product,bond dissociation enthalpy (kcal/mol)
acetyl,CC(=O)C(Nc1ccncc1)C(=O)O,CC(=O)C([C]=O)Nc1ccncc1 + [OH],109.6
H,O=C(O)CNc1ccncc1,O=[C]CNc1ccncc1 + [OH],110.4
2-furyl,O=C(O)C(Nc1ccncc1)c1ccco1,O=[C]C(Nc1ccncc1)c1ccco1 + [OH],110.2
methoxy,COC(Nc1ccncc1)C(=O)O,COC([C]=O)Nc1ccncc1 + [OH],110.4
methyl,CC(Nc1ccncc1)C(=O)O,CC([C]=O)Nc1ccncc1 + [OH],109.6
allyl,C=CCC(Nc1ccncc1)C(=O)O,C=CCC([C]=O)Nc1ccncc1 + [OH],109.1